## Enthalpies of isomers, calculated (isolated molecules, 298.15 K)

### C10H15F3O (±0.01 eV)

| isomer | enthalpy above the lowest of these (eV) |
| --- | --- |
| C=C[C@H](OC/C=C/C(F)(F)F)C(C)C | 0.000 |
| C=C[C@H](OC/C=C\C(F)(F)F)C(C)C | 0.146 |

### C11H19F4N4O2PSSi (±0.015 eV)

| isomer | enthalpy above the lowest of these (eV) |
| --- | --- |
| CC[Si@](CF)(CP(C)C)[C@H](C)O/N=C(/OC(F)(F)F)c1nnns1 | 0.000 |
| CC[Si@](CF)(CP(C)C)[C@@H](C)O/N=C(/OC(F)(F)F)c1nnns1 | 0.019 |
| CC[Si@](CF)(CP(C)C)[C@H](C)O/N=C(\OC(F)(F)F)c1nnns1 | 0.050 |
| CC[Si@](CF)(CP(C)C)[C@@H](C)O/N=C(\OC(F)(F)F)c1nnns1 | 0.058 |

### C5H8N2O5S (±0.01 eV)

| isomer | enthalpy above the lowest of these (eV) |
| --- | --- |
| CS(=O)(=O)CC(=O)O/N=C/C(N)=O | 0.000 |
| CS(=O)(=O)CC(=O)O/N=C\C(N)=O | 0.034 |

### C8H18OSi2 (±0.009 eV)

| isomer | enthalpy above the lowest of these (eV) |
| --- | --- |
| C=C(CO/C=C/[SiH3])[Si](C)(C)C | 0.000 |
| C=C(CO/C=C\[SiH3])[Si](C)(C)C | 0.049 |

### C4H7ClN2O2 (±0.008 eV)

| isomer | enthalpy above the lowest of these (eV) |
| --- | --- |
| NCC(=O)O/N=C/CCl | 0.000 |
| NCC(=O)O/N=C\CCl | 0.021 |

### C4H5BF3NO2 (±0.009 eV)

| isomer | enthalpy above the lowest of these (eV) |
| --- | --- |
| OB(O)/C=C/C=N/C(F)(F)F | 0.000 |
| OB(O)/C=C\C=N\C(F)(F)F | 0.046 |
| OB(O)/C=C/C=N\C(F)(F)F | 0.151 |
| OB(O)/C=C\C=N/C(F)(F)F | 0.227 |

### C4H7F3OS2 (±0.02 eV)

| isomer | enthalpy above the lowest of these (eV) |
| --- | --- |
| COCSSCC(F)(F)F | 0.000 |
| C[S@](=O)CSCC(F)(F)F | 0.284 |

### C9H15N (±0.02 eV)

| isomer | enthalpy above the lowest of these (eV) |
| --- | --- |
| C=C(C)C(=N)CC1CCC1 | 0.000 |
| CC#CC(=N)CC(C)(C)C | 0.167 |
| C=CC(C=C)C[C@H](N)C=C | 0.439 |
| C=CCC(=C)/C=C/N(C)C | 0.466 |
| C=CC/C=C/C(=C)N(C)C | 0.599 |